**Computed bonds broken and formed (gas phase, 298.15 K, bond dissociation enthalpies in kJ/mol, machine-learned potential, ±2 kJ/mol)**

Fc1ccnc(Cl)c1 + Br → Clc1cc(Br)ccn1 + F: ΔH -17 kJ/mol
  broken: C-F in Fc1ccnc(Cl)c1 527, Br-H in Br 365
  formed: C-Br in Clc1cc(Br)ccn1 339, F-H in F 570

Cc1cncnc1Cl + Br → Cc1cncnc1Br + Cl: ΔH -1 kJ/mol
  broken: C-Cl in Cc1cncnc1Cl 388, Br-H in Br 365
  formed: C-Br in Cc1cncnc1Br 323, Cl-H in Cl 431